Computed tautomers (isolated molecules, 298.15 K, ±1.7 kJ/mol):

tautomer A: tautomer B; ΔH (A to B) (kJ/mol); ΔG (A to B) (kJ/mol); B at equilibrium (%)
BCOC(=C)O: BCOC(C)=O; -107; -111; >99
O=C(C=CO)NCCO: O=CCC(=O)NCCO; 4; 4; 19
O=CCC(O)=NCCO: O=CCC(=O)NCCO; -60; -59; >99
OC=CC(O)=NCCO: O=CCC(=O)NCCO; -65; -67; >99
O=CC=C(O)NCCO: O=CCC(=O)NCCO; -17; -18; >99